# Conformers of N#CC/C=C\CCO (calculated, isolated molecules, atoms numbered as in the SMILES, hydrogens last, from a machine-learned potential, ±0.1 kcal/mol)

| conformer | shape | energy above the lowest (kcal/mol) |
| --- | --- | --- |
| 1 | C2-C3-C4-C5 -116°; C4-C5-C6-C7 90°; C5-C6-C7-O8 -67°; C6-C7-O8-H17 76° | 0.00 |
| 2 | C2-C3-C4-C5 58°; C4-C5-C6-C7 -119°; C5-C6-C7-O8 55°; C6-C7-O8-H17 55°; hydrogen bond O8-H···N1 2.28 Å | 0.24 |
| 3 | C2-C3-C4-C5 -113°; C4-C5-C6-C7 -98°; C5-C6-C7-O8 62°; C6-C7-O8-H17 -64° | 0.28 |
| 4 | C2-C3-C4-C5 -131°; C4-C5-C6-C7 -89°; C5-C6-C7-O8 68°; C6-C7-O8-H17 -175° | 0.64 |
| 5 | C2-C3-C4-C5 121°; C4-C5-C6-C7 -109°; C5-C6-C7-O8 -176°; C6-C7-O8-H17 -178° | 1.52 |